Computed reaction enthalpies from bond strengths (isolated molecules, 298.15 K, bond dissociation enthalpies in kcal/mol, ±0.5 kcal/mol)

N#CCC=CCCl + O → N#CCO + C=CCCl; broken C-C in N#CCC=CCCl 94.5, O-H in O 118.6; formed C-O in N#CCO 83.3, C-H in C=CCCl 111.6; ΔH 213.1 - 194.9 = 18.2 kcal/mol

O=CCCCC=O + F → O=CCCCF + C=O; broken C-C in O=CCCCC=O 84.6, F-H in F 136.3; formed C-F in O=CCCCF 113.7, C-H in C=O 88.1; ΔH 220.9 - 201.8 = 19.1 kcal/mol